Enthalpies of isomers, computed (gas phase, 298.15 K)

C12H13ClN4OS (±0.3 kcal/mol):

isomer,enthalpy above the lowest of these (kcal/mol)
CSc1cccc2cc(/C(=N/O)NN)c(Cl)c(N)c12,0.0
CSc1cccc2cc(/C(=N\O)NN)c(Cl)c(N)c12,1.5

C10H16BN3O4 (±0.3 kcal/mol):

isomer,enthalpy above the lowest of these (kcal/mol)
CO[C@@H]1CCC[C@H]1OCc1cnnnc1B(O)O,0.0
CO[C@@H]1CCC[C@@H]1OCc1cnnnc1B(O)O,1.7

C11H9N3O3 (±0.7 kcal/mol):

isomer,enthalpy above the lowest of these (kcal/mol)
O=C(O)c1ccccc1C(=O)Nc1cnc[nH]1,0.0
O=C(OCC(=O)c1ncc[nH]1)c1ccncc1,21.2
CC(=O)c1ccc(C[N+](=O)[O-])c2ncncc12,81.2

C13H14O2 (±0.7 kcal/mol):

isomer,enthalpy above the lowest of these (kcal/mol)
OCCCc1cccc(-c2ccco2)c1,0.0
O=C(O)CC=C=CCCc1ccccc1,7.3
COC(=O)/C=C/[C@@H]1C[C@H]1c1ccccc1,10.8
C#CCC(=O)O[C@@H](C)Cc1ccccc1,17.5
C=C[C@@H](Cc1ccccc1)O/C=C/C=O,23.5
CC(=O)CC1=C[C@@H](Oc2ccccc2)C1,27.2

C14H24O (±0.2 kcal/mol):

isomer,enthalpy above the lowest of these (kcal/mol)
C1CC[C@@H]2C[C@H]3CCOC[C@@H]3CC[C@H]2C1,0.0
C1CC[C@@H]2C[C@@H]3CCOC[C@H]3CC[C@@H]2C1,0.8
C1CC[C@@H]2C[C@H]3CCOC[C@@H]3CC[C@@H]2C1,3.5
C1CC[C@@H]2C[C@@H]3CCOC[C@@H]3CC[C@@H]2C1,4.0

C6H6FN3OS (±0.2 kcal/mol):

isomer,enthalpy above the lowest of these (kcal/mol)
O/N=C/CSc1cncc(F)n1,0.0
O/N=C\CSc1cncc(F)n1,0.3